Computed effects of one substituent (gas phase, 298.15 K, ±0.5 kcal/mol)

**Bond dissociation enthalpy**

{"substituent": "H", "molecule": "COCOCc1cccs1", "product": "[CH3] + [O]COCc1cccs1", "bond_dissociation_enthalpy_kcal_per_mol": 83.0}
{"substituent": "vinyl", "molecule": "C=CCOCOCc1cccs1", "product": "[CH2]C=C + [O]COCc1cccs1", "bond_dissociation_enthalpy_kcal_per_mol": 69.2}
{"substituent": "chloromethyl", "molecule": "ClCCOCOCc1cccs1", "product": "[CH2]CCl + [O]COCc1cccs1", "bond_dissociation_enthalpy_kcal_per_mol": 84.7}
{"substituent": "phenoxy", "molecule": "c1ccc(OCOCOCc2cccs2)cc1", "product": "[CH2]Oc1ccccc1 + [O]COCc1cccs1", "bond_dissociation_enthalpy_kcal_per_mol": 87.1}
{"substituent": "tert-butyl", "molecule": "CC(C)(C)COCOCc1cccs1", "product": "[CH2]C(C)(C)C + [O]COCc1cccs1", "bond_dissociation_enthalpy_kcal_per_mol": 86.8}

**Deprotonation enthalpy**

{"substituent": "cyanomethyl", "molecule": "N#CCc1ccc[nH]1", "product": "N#CCc1ccc[n-]1", "deprotonation_enthalpy_kcal_per_mol": 347.3}
{"substituent": "carbamoyl", "molecule": "NC(=O)c1ccc[nH]1", "product": "NC(=O)c1ccc[n-]1", "deprotonation_enthalpy_kcal_per_mol": 345.2}
{"substituent": "methoxycarbonyl", "molecule": "COC(=O)c1ccc[nH]1", "product": "COC(=O)c1ccc[n-]1", "deprotonation_enthalpy_kcal_per_mol": 349.5}
{"substituent": "carboxy", "molecule": "O=C(O)c1ccc[nH]1", "product": "O=C(O)c1ccc[n-]1", "deprotonation_enthalpy_kcal_per_mol": 338.0}
{"substituent": "methoxymethyl", "molecule": "COCc1ccc[nH]1", "product": "COCc1ccc[n-]1", "deprotonation_enthalpy_kcal_per_mol": 354.3}